# Isomers, calculated (gas phase, 298.15 K)

## C8H6N2O2 (±0.5 kcal/mol)

isomer: enthalpy above the lowest of these (kcal/mol)
C#Cc1ncc(C(=O)OC)cn1: 11.7
C#CCc1ccnc(C(=O)O)n1: 0.0

## C8H11NS (±0.5 kcal/mol)

C=Cc1cscc1N(C)C: 31.8
C=Cc1ccc(N(C)C)s1: 30.3
NCc1cscc1C1CC1: 29.9
CN(C)c1ccccc1S: 14.0
CSc1ccccc1CN: 7.8
CSc1ccc(N)cc1C: 0.0

## C8H18N2O2S (±0.2 kcal/mol)

NNCO[C@@H]1SCCCC[C@@H]1CO: 1.6
NNCO[C@@H]1SCCCC[C@H]1CO: 0.0